Bond lengths and angles (calculated, isolated molecules, atoms numbered as in the SMILES, hydrogens last)

C[C@H]1[C@H](OCCO)C[C@H]2CCC[C@@]21CN:

bond: length (Å)
- C1-C2: 1.520
- C2-C3: 1.550
- C3-O4: 1.419
- O4-C5: 1.415
- C5-C6: 1.507
- C6-O7: 1.414
- C3-C8: 1.557
- C8-C9: 1.519
- C9-C10: 1.522
- C10-C11: 1.561
- C11-C12: 1.554
- C12-C13: 1.524
- C13-C14: 1.547
- C14-N15: 1.461
- C13-C2: 1.533
- C13-C9: 1.534
- C1-H16: 1.090
- C1-H17: 1.091
- C1-H18: 1.091
- C2-H19: 1.095
- C3-H20: 1.097
- C5-H21: 1.096
- C5-H22: 1.094
- C6-H23: 1.094
- C6-H24: 1.088
- O7-H25: 0.961
- C8-H26: 1.091
- C8-H27: 1.089
- C9-H28: 1.097
- C10-H29: 1.090
- C10-H30: 1.088
- C11-H31: 1.090
- C11-H32: 1.088
- C12-H33: 1.089
- C12-H34: 1.092
- C14-H35: 1.091
- C14-H36: 1.090
- N15-H37: 1.010
- N15-H38: 1.010

angle: value (degrees)
- C1-C2-C3: 112.3
- C1-C2-C13: 119.1
- C3-C2-C13: 102.9
- C2-C3-O4: 107.7
- C2-C3-C8: 107.2
- O4-C3-C8: 113.1
- C3-O4-C5: 113.1
- O4-C5-C6: 106.8
- C5-C6-O7: 111.1
- C3-C8-C9: 101.8
- C8-C9-C10: 127.9
- C8-C9-C13: 104.1
- C10-C9-C13: 105.0
- C9-C10-C11: 102.4

C[C@H]1[C@H](OCCO)C[C@@H]2CCC[C@]21CN:

bond: length (Å)
- C1-C2: 1.524
- C2-C3: 1.563
- C3-O4: 1.423
- O4-C5: 1.414
- C5-C6: 1.508
- C6-O7: 1.416
- C3-C8: 1.548
- C8-C9: 1.520
- C9-C10: 1.519
- C10-C11: 1.559
- C11-C12: 1.560
- C12-C13: 1.527
- C13-C14: 1.547
- C14-N15: 1.459
- C13-C2: 1.536
- C13-C9: 1.532
- C1-H16: 1.091
- C1-H17: 1.091
- C1-H18: 1.089
- C2-H19: 1.091
- C3-H20: 1.097
- C5-H21: 1.096
- C5-H22: 1.094
- C6-H23: 1.089
- C6-H24: 1.093
- O7-H25: 0.961
- C8-H26: 1.088
- C8-H27: 1.090
- C9-H28: 1.097
- C10-H29: 1.090
- C10-H30: 1.088
- C11-H31: 1.089
- C11-H32: 1.089
- C12-H33: 1.091
- C12-H34: 1.090
- C14-H35: 1.089
- C14-H36: 1.090
- N15-H37: 1.011
- N15-H38: 1.012

angle: value (degrees)
- C1-C2-C3: 111.8
- C1-C2-C13: 115.1
- C3-C2-C13: 102.5
- C2-C3-O4: 112.2
- C2-C3-C8: 107.4
- O4-C3-C8: 107.9
- C3-O4-C5: 113.4
- O4-C5-C6: 107.3
- C5-C6-O7: 111.3
- C3-C8-C9: 103.0
- C8-C9-C10: 127.5
- C8-C9-C13: 104.3
- C10-C9-C13: 104.3
- C9-C10-C11: 102.0

C[C@H]1[C@H](OCCO)C[C@@H]2CCC[C@@]21CN:

bond: length (Å)
- C1-C2: 1.519
- C2-C3: 1.522
- C3-O4: 1.416
- O4-C5: 1.422
- C5-C6: 1.513
- C6-O7: 1.413
- C3-C8: 1.521
- C8-C9: 1.533
- C9-C10: 1.534
- C10-C11: 1.528
- C11-C12: 1.527
- C12-C13: 1.539
- C13-C14: 1.537
- C14-N15: 1.458
- C13-C2: 1.548
- C13-C9: 1.573
- C1-H16: 1.089
- C1-H17: 1.090
- C1-H18: 1.091
- C2-H19: 1.097
- C3-H20: 1.099
- C5-H21: 1.094
- C5-H22: 1.089
- C6-H23: 1.095
- C6-H24: 1.089
- O7-H25: 0.962
- C8-H26: 1.090
- C8-H27: 1.093
- C9-H28: 1.092
- C10-H29: 1.090
- C10-H30: 1.092
- C11-H31: 1.092
- C11-H32: 1.089
- C12-H33: 1.095
- C12-H34: 1.091
- C14-H35: 1.093
- C14-H36: 1.093
- N15-H37: 1.009
- N15-H38: 1.011

angle: value (degrees)
- C1-C2-C3: 113.4
- C1-C2-C13: 118.2
- C3-C2-C13: 103.9
- C2-C3-O4: 110.1
- C2-C3-C8: 102.9
- O4-C3-C8: 114.3
- C3-O4-C5: 113.7
- O4-C5-C6: 110.1
- C5-C6-O7: 110.7
- C3-C8-C9: 103.7
- C8-C9-C10: 114.0
- C8-C9-C13: 106.3
- C10-C9-C13: 105.8
- C9-C10-C11: 103.7

C[C@H]1[C@H](Oc2cocc2N)CCC[C@H]1C(C)(C)C:

bond: length (Å)
- C1-C2: 1.529
- C2-C3: 1.535
- C3-O4: 1.435
- O4-C5: 1.353
- C5:C6: 1.360
- C6:O7: 1.363
- O7:C8: 1.367
- C8:C9: 1.357
- C9-N10: 1.399
- C3-C11: 1.517
- C11-C12: 1.524
- C12-C13: 1.526
- C13-C14: 1.531
- C14-C15: 1.554
- C15-C16: 1.531
- C15-C17: 1.529
- C15-C18: 1.532
- C14-C2: 1.543
- C9:C5: 1.432
- C1-H19: 1.092
- C1-H20: 1.089
- C1-H21: 1.088
- C2-H22: 1.091
- C3-H23: 1.096
- C6-H24: 1.073
- C8-H25: 1.073
- N10-H26: 1.007
- N10-H27: 1.009
- C11-H28: 1.093
- C11-H29: 1.090
- C12-H30: 1.092
- C12-H31: 1.091
- C13-H32: 1.091
- C13-H33: 1.093
- C14-H34: 1.097
- C16-H35: 1.091
- C16-H36: 1.088
- C16-H37: 1.090
- C17-H38: 1.090
- C17-H39: 1.092
- C17-H40: 1.091
- C18-H41: 1.091
- C18-H42: 1.091
- C18-H43: 1.090

angle: value (degrees)
- C1-C2-C3: 109.4
- C1-C2-C14: 116.2
- C3-C2-C14: 109.3
- C2-C3-O4: 111.0
- C2-C3-C11: 112.7
- O4-C3-C11: 106.3
- C3-O4-C5: 115.7
- O4-C5-C6: 132.4
- O4-C5-C9: 120.5
- C6-C5-C9: 107.1
- C5-C6-O7: 109.6
- C6-O7-C8: 107.1
- O7-C8-C9: 110.7
- C8-C9-N10: 130.6

C[C@H]1[C@H](Oc2cocc2N)CCC[C@@H]1C(C)(C)C:

bond: length (Å)
- C1-C2: 1.527
- C2-C3: 1.531
- C3-O4: 1.433
- O4-C5: 1.352
- C5:C6: 1.360
- C6:O7: 1.363
- O7:C8: 1.367
- C8:C9: 1.357
- C9-N10: 1.399
- C3-C11: 1.514
- C11-C12: 1.516
- C12-C13: 1.521
- C13-C14: 1.536
- C14-C15: 1.565
- C15-C16: 1.535
- C15-C17: 1.534
- C15-C18: 1.529
- C14-C2: 1.551
- C9:C5: 1.432
- C1-H19: 1.091
- C1-H20: 1.087
- C1-H21: 1.086
- C2-H22: 1.096
- C3-H23: 1.098
- C6-H24: 1.073
- C8-H25: 1.073
- N10-H26: 1.009
- N10-H27: 1.007
- C11-H28: 1.093
- C11-H29: 1.090
- C12-H30: 1.091
- C12-H31: 1.095
- C13-H32: 1.087
- C13-H33: 1.095
- C14-H34: 1.100
- C16-H35: 1.089
- C16-H36: 1.092
- C16-H37: 1.091
- C17-H38: 1.084
- C17-H39: 1.092
- C17-H40: 1.091
- C18-H41: 1.089
- C18-H42: 1.091
- C18-H43: 1.091

angle: value (degrees)
- C1-C2-C3: 108.4
- C1-C2-C14: 115.2
- C3-C2-C14: 110.0
- C2-C3-O4: 107.4
- C2-C3-C11: 113.2
- O4-C3-C11: 109.4
- C3-O4-C5: 115.7
- O4-C5-C6: 132.5
- O4-C5-C9: 120.5
- C6-C5-C9: 107.1
- C5-C6-O7: 109.6
- C6-O7-C8: 107.1
- O7-C8-C9: 110.7
- C8-C9-N10: 130.8

C[C@H]1[C@@H](Oc2cocc2N)CCC[C@H]1C(C)(C)C:

bond: length (Å)
- C1-C2: 1.528
- C2-C3: 1.535
- C3-O4: 1.430
- O4-C5: 1.353
- C5:C6: 1.360
- C6:O7: 1.363
- O7:C8: 1.367
- C8:C9: 1.357
- C9-N10: 1.398
- C3-C11: 1.514
- C11-C12: 1.525
- C12-C13: 1.526
- C13-C14: 1.532
- C14-C15: 1.554
- C15-C16: 1.531
- C15-C17: 1.532
- C15-C18: 1.529
- C14-C2: 1.545
- C9:C5: 1.432
- C1-H19: 1.089
- C1-H20: 1.089
- C1-H21: 1.088
- C2-H22: 1.090
- C3-H23: 1.097
- C6-H24: 1.073
- C8-H25: 1.073
- N10-H26: 1.009
- N10-H27: 1.007
- C11-H28: 1.090
- C11-H29: 1.092
- C12-H30: 1.094
- C12-H31: 1.090
- C13-H32: 1.092
- C13-H33: 1.091
- C14-H34: 1.100
- C16-H35: 1.090
- C16-H36: 1.091
- C16-H37: 1.088
- C17-H38: 1.091
- C17-H39: 1.090
- C17-H40: 1.091
- C18-H41: 1.092
- C18-H42: 1.089
- C18-H43: 1.091

angle: value (degrees)
- C1-C2-C3: 111.3
- C1-C2-C14: 116.1
- C3-C2-C14: 107.1
- C2-C3-O4: 112.1
- C2-C3-C11: 112.4
- O4-C3-C11: 107.0
- C3-O4-C5: 115.9
- O4-C5-C6: 132.6
- O4-C5-C9: 120.3
- C6-C5-C9: 107.1
- C5-C6-O7: 109.6
- C6-O7-C8: 107.1
- O7-C8-C9: 110.7
- C8-C9-N10: 130.9